Bond dissociation enthalpies of CC(C)N1CC(C=O)CC1=O (computed, gas phase, 298.15 K, ±0.5 kcal/mol)

{"bond": "C-C", "radicals_formed": "methyl radical, [CH3] + C[CH]N1CC(C=O)CC1=O", "bond_dissociation_enthalpy_kcal_per_mol": 83.8}
{"bond": "C-N", "radicals_formed": "isopropyl radical, C[CH]C + O=CC1C[N]C(=O)C1", "bond_dissociation_enthalpy_kcal_per_mol": 95.2}
{"bond": "C-C", "radicals_formed": "CC(C)N1C[CH]CC1=O + formyl radical, [CH]=O", "bond_dissociation_enthalpy_kcal_per_mol": 81.0}
{"bond": "C-H", "radicals_formed": "[CH2]C(C)N1CC(C=O)CC1=O + hydrogen atom, [H]", "bond_dissociation_enthalpy_kcal_per_mol": 101.9}
{"bond": "C-H", "radicals_formed": "C[C](C)N1CC(C=O)CC1=O + hydrogen atom, [H]", "bond_dissociation_enthalpy_kcal_per_mol": 94.9}
{"bond": "C-H", "radicals_formed": "CC(C)N1[CH]C(C=O)CC1=O + hydrogen atom, [H]", "bond_dissociation_enthalpy_kcal_per_mol": 91.8}
{"bond": "C-H", "radicals_formed": "CC(C)N1C[C](C=O)CC1=O + hydrogen atom, [H]", "bond_dissociation_enthalpy_kcal_per_mol": 87.5}
{"bond": "C-H", "radicals_formed": "CC(C)N1CC([C]=O)CC1=O + hydrogen atom, [H]", "bond_dissociation_enthalpy_kcal_per_mol": 90.0}
{"bond": "C-H", "radicals_formed": "CC(C)N1CC(C=O)[CH]C1=O + hydrogen atom, [H]", "bond_dissociation_enthalpy_kcal_per_mol": 95.7}